Geometry, calculated (gas phase, Å, at the energy minimum)

CN(C)c1nnon1, C3H6N4O:

Rotational constants (GHz): 4.817, 1.694, 1.285

14
CN(C)c1nnon1 C3H6N4O
C -1.474 0.109 -0.706
N 1.752 -2.341 -0.764
N -0.152 0.436 -0.199
H -2.086 -0.395 0.048
H -1.384 -0.534 -1.575
N 0.744 -1.638 -1.024
C -0.113 1.385 0.899
H 0.912 1.703 1.067
C 0.762 -0.565 -0.145
N 1.781 -0.627 0.673
H -0.500 0.951 1.826
H -0.717 2.247 0.629
O 2.443 -1.763 0.271
H -1.966 1.033 -0.999

CN(C)c1noc(C(F)(F)C(N)=O)n1, C6H8F2N4O2:

Rotational constants (GHz): 1.371, 0.413, 0.369

22
CN(C)c1noc(C(F)(F)C(N)=O)n1 C6H8F2N4O2
H 1.703 -2.667 2.017
H -2.312 2.926 -1.934
H -0.976 -2.442 1.505
H -1.347 -2.007 -0.174
C -1.317 2.827 -0.142
N -2.379 3.033 -0.940
F 0.872 3.488 -0.666
H 2.700 -2.564 0.559
N -0.072 0.070 -0.387
H -3.261 3.244 -0.511
N 0.692 -2.117 0.239
H 1.572 -3.917 0.759
C -0.005 2.496 -0.882
O -1.302 2.896 1.064
N 2.043 -0.195 0.394
C -0.671 -2.569 0.461
F -0.210 2.421 -2.226
O 1.813 1.149 0.021
C 1.725 -2.856 0.939
C 0.565 1.189 -0.406
C 0.898 -0.781 0.108
H -0.730 -3.623 0.203

CN(C)c1noc(CCC[C@@H]2CNCS2)n1, C10H18N4OS:

Rotational constants (GHz): 0.651, 0.330, 0.266

34
CN(C)c1noc(CCC[C@@H]2CNCS2)n1 C10H18N4OS
H 1.159 1.528 -2.539
H -2.502 0.809 0.068
H 0.073 -1.593 -4.419
H 3.338 -0.977 1.051
H -1.198 -0.354 -4.519
N 1.327 -0.216 -0.843
C 0.761 0.947 -3.363
H 1.589 0.622 -4.002
C 1.847 0.104 2.171
C -0.714 -0.038 1.916
C 1.527 -1.162 0.021
H -3.113 1.978 2.654
H -0.650 2.115 1.896
H -0.649 -0.837 1.177
C 2.280 -1.078 1.299
H 0.355 0.723 3.591
C 0.489 -0.071 2.853
O 0.953 -2.318 -0.298
S -2.274 -0.289 2.833
H 0.491 -1.012 3.409
C 0.537 -0.847 -1.780
H -4.101 0.857 1.693
H 2.155 -2.020 1.832
N 0.006 -0.179 -2.844
H 2.602 0.232 2.949
C -0.903 1.310 1.200
C -0.647 -1.004 -3.843
N -2.296 1.465 0.812
H -1.337 -1.687 -3.356
H 1.861 1.012 1.567
C -3.088 1.134 1.969
H -0.258 1.389 0.327
N 0.290 -2.115 -1.531
H 0.090 1.571 -3.950

CN(C)c1noc(Nc2cccc([Si](C)(C)CS(N)(=O)=O)c2)n1, C13H21N5O3SSi:

Rotational constants (GHz): 0.347, 0.119, 0.107

44
CN(C)c1noc(Nc2cccc([Si](C)(C)CS(N)(=O)=O)c2)n1 C13H21N5O3SSi
C 3.486 -2.638 0.191
H -0.017 0.359 0.450
Si 2.083 -1.562 -0.379
H -0.922 -3.816 2.935
H 2.943 0.627 0.388
H 0.546 4.665 -0.202
H 1.011 -3.710 1.404
C -2.052 5.542 -0.664
H 0.109 4.602 -1.920
H -1.704 6.150 0.176
H -2.915 0.301 2.711
N -1.389 2.128 0.529
H 1.005 -1.352 -2.657
C 1.547 -2.126 -2.114
H 0.254 3.103 -0.989
C 2.618 0.215 -0.568
C -0.197 -0.562 0.983
N -0.901 -3.042 -1.639
H 3.452 0.289 -1.267
H 3.818 -2.345 1.188
H -2.402 -1.867 3.210
N -3.020 3.643 1.029
O -3.193 2.442 1.786
C -1.293 -0.632 1.841
C -0.059 4.141 -0.949
H -1.769 6.026 -1.596
C 0.646 -1.668 0.815
H -1.040 -3.202 -0.650
H -3.135 5.469 -0.610
H -1.635 -3.433 -2.214
C 0.379 -2.842 1.528
C -1.960 3.364 0.304
C -1.551 -1.812 2.541
H 2.442 -2.384 -2.686
C -2.192 1.640 1.426
H 1.809 0.841 -0.946
N -1.476 4.211 -0.646
H 4.336 -2.550 -0.487
O 1.118 -4.500 -1.217
H 3.185 -3.685 0.215
C -0.716 -2.908 2.385
S 0.561 -3.581 -2.166
N -2.170 0.442 2.051
O 0.360 -3.982 -3.523

CN(C)c1nscc1NS(=O)(=O)[C@@H]1N[C@@H]2CCSC[C@H]2N1, C11H19N5O2S3:

Rotational constants (GHz): 0.294, 0.250, 0.197

40
CN(C)c1nscc1NS(=O)(=O)[C@@H]1N[C@@H]2CCSC[C@H]2N1 C11H19N5O2S3
C 2.410 1.034 0.425
H -2.273 -1.388 -2.790
C -0.734 -2.001 0.068
H -2.622 -0.696 -1.194
H -2.946 -2.412 -1.502
H 0.643 -3.256 -1.719
H -0.991 -3.906 -1.920
S -1.172 -2.285 2.435
H 1.281 0.497 2.061
H 2.033 2.124 -1.259
H 1.441 -1.297 -1.060
C 0.558 -1.867 0.678
H -0.192 3.326 -1.366
C -0.363 -3.019 -2.056
H 3.346 1.596 0.444
O 3.974 -0.798 -0.559
C 0.278 1.447 -0.413
H -0.645 1.901 -2.321
H -1.228 0.830 1.786
H -0.180 0.457 -0.360
S -2.274 2.301 -0.667
H -2.947 2.616 1.548
H -1.700 3.788 1.131
H 1.259 -2.016 2.758
O 3.192 -1.086 1.790
S 2.965 -0.693 0.436
C -0.915 1.878 1.762
H -0.792 2.220 2.792
C 0.467 -2.045 2.030
N -1.737 -2.214 0.891
C 0.380 2.014 0.996
H -0.329 -2.771 -3.115
N 1.685 -1.571 -0.113
N 1.545 1.338 1.563
C -2.270 -1.580 -1.718
C -0.577 2.305 -1.311
N 1.681 1.286 -0.816
H 0.623 3.082 0.908
N -0.899 -1.872 -1.316
C -1.975 2.734 1.071

CN(C)c1onc(/N=C\c2cnncn2)c1C#N, C10H9N7O:

Rotational constants (GHz): 0.711, 0.313, 0.289

27
CN(C)c1onc(/N=C\c2cnncn2)c1C#N C10H9N7O
C -2.850 0.427 1.244
C -1.045 -0.571 -1.342
C -0.734 1.863 1.243
H -2.545 4.426 -0.659
N -0.315 -1.525 2.077
C 0.809 -1.526 0.115
C 1.883 -1.283 -2.022
H 3.661 -1.049 0.212
N -2.752 2.577 0.244
N -1.556 -0.148 -2.294
N -2.428 -0.766 1.389
H -0.167 1.159 1.836
C -2.073 1.644 0.899
N 1.876 -1.778 -0.656
H 2.681 -1.788 -2.559
C -1.095 -1.081 1.131
H 3.793 -2.557 -0.715
H 2.051 -0.205 -2.063
O 0.919 -1.793 1.419
H 3.045 -2.567 0.887
N -0.096 2.969 0.881
N -0.755 3.879 0.166
H 0.941 -1.512 -2.512
C -0.464 -1.047 -0.149
H -3.916 0.598 1.357
C -2.038 3.651 -0.104
C 3.169 -1.995 -0.025